Vibrations (computed, isolated molecules, harmonic)

C#Cc1nc(OC(=O)[C@@H]2CN[C@@H](C)SC2)nc(C#N)c1CN, C14H15N5O2S

Vibrational wavenumbers, cm⁻¹: 9, 17, 34, 40, 46, 63, 85, 109, 126, 135, 154, 159, 171, 219, 225, 235, 257, 259, 285, 324, 342, 346, 370, 380, 412, 434, 438, 458, 481, 501, 530, 534, 607, 650, 668, 669, 672, 678, 681, 712, 747, 765, 798, 814, 851, 861, 872, 887, 920, 960, 971, 1014, 1020, 1028, 1044, 1066, 1101, 1132, 1146, 1149, 1176, 1177, 1199, 1225, 1229, 1265, 1272, 1294, 1321, 1326, 1361, 1369, 1383, 1400, 1411, 1415, 1416, 1446, 1473, 1477, 1500, 1503, 1508, 1516, 1588, 1600, 1663, 1821, 2174, 2291, 2940, 2949, 3016, 3041, 3058, 3077, 3107, 3110, 3118, 3123, 3140, 3455, 3503, 3513, 3592
Zero-point energy: 177.5 kcal/mol
Entropy at 298.15 K (vibrations below 60 cm^-1 counted as 60): 643.3 J/(mol K)
Rotational constants (GHz): 0.637, 0.104, 0.094

C#Cc1nc(O[C@@H](C[N+](=O)[O-])OC)ns1, C7H7N3O4S

Vibrational wavenumbers, cm⁻¹: 29, 33, 48, 60, 84, 114, 134, 151, 176, 209, 253, 269, 335, 386, 407, 429, 457, 500, 550, 592, 609, 641, 666, 679, 701, 734, 752, 780, 878, 891, 952, 1007, 1070, 1087, 1123, 1163, 1188, 1195, 1226, 1278, 1333, 1356, 1396, 1409, 1435, 1468, 1486, 1493, 1502, 1520, 1538, 1620, 2179, 3032, 3076, 3110, 3112, 3169, 3192, 3458
Zero-point energy: 94.0 kcal/mol
Entropy at 298.15 K (vibrations below 60 cm^-1 counted as 60): 515.3 J/(mol K)
Rotational constants (GHz): 1.217, 0.258, 0.231